Geometry and vibrations (computed, isolated molecules, Å, at the energy minimum)

**O=C[C@@H](CO)c1ccc(CO)cc1, C10H12O3**

25
O=C[C@@H](CO)c1ccc(CO)cc1 C10H12O3
O -1.88 0.43 3.36
C -1.42 -0.39 2.59
C -1.74 -0.44 1.12
C -2.73 0.66 0.73
O -3.96 0.53 1.40
C -0.46 -0.37 0.32
C -0.20 -1.29 -0.69
C 0.97 -1.19 -1.45
C 1.89 -0.18 -1.20
C 3.17 -0.08 -1.99
O 3.46 1.24 -2.41
C 1.63 0.74 -0.18
C 0.46 0.64 0.57
H -0.70 -1.15 2.95
H -2.22 -1.42 0.94
H -2.27 1.63 0.91
H -2.93 0.58 -0.34
H -3.79 0.74 2.32
H -0.91 -2.08 -0.90
H 1.16 -1.90 -2.24
H 3.12 -0.77 -2.85
H 4.02 -0.38 -1.38
H 2.73 1.55 -2.94
H 2.34 1.53 0.01
H 0.27 1.37 1.35

Frequencies (harmonic, cm-1): 27, 41, 67, 69, 142, 156, 185, 230, 263, 288, 311, 362, 387, 412, 458, 508, 534, 596, 636, 666, 739, 800, 829, 852, 861, 886, 950, 965, 989, 995, 1039, 1046, 1072, 1089, 1126, 1130, 1198, 1202, 1208, 1226, 1239, 1266, 1320, 1337, 1356, 1381, 1390, 1416, 1420, 1432, 1454, 1505, 1512, 1552, 1622, 1663, 1764, 2949, 3025, 3026, 3038, 3092, 3108, 3167, 3169, 3185, 3196, 3812, 3837
Zero-point energy: 128.3 kcal/mol
Entropy at 298.15 K (vibrations below 60 cm^-1 counted as 60): 472.9 J/(mol K)
Rotational constants (GHz): 2.014, 0.351, 0.339

**CC(=O)C/C=C(\O)Cc1ccc(N)cc1, C12H15NO2**

30
CC(=O)C/C=C(\O)Cc1ccc(N)cc1 C12H15NO2
C 3.77 -1.71 0.84
C 2.97 -2.08 -0.38
O 3.44 -2.03 -1.50
C 1.52 -2.46 -0.18
C 0.66 -1.24 -0.41
C 0.52 -0.68 -1.62
O 1.15 -1.11 -2.74
C -0.38 0.48 -1.93
C -1.16 1.01 -0.76
C -0.64 2.01 0.05
C -1.34 2.48 1.16
C -2.59 1.95 1.48
N -3.28 2.39 2.62
C -3.12 0.94 0.67
C -2.41 0.48 -0.43
H 3.21 -0.99 1.44
H 4.73 -1.29 0.55
H 3.92 -2.60 1.45
H 1.36 -2.85 0.82
H 1.28 -3.24 -0.90
H 0.13 -0.81 0.42
H 1.93 -1.63 -2.51
H 0.24 1.28 -2.36
H -1.06 0.16 -2.73
H 0.33 2.44 -0.18
H -0.92 3.26 1.78
H -4.28 2.26 2.57
H -3.05 3.32 2.90
H -4.09 0.52 0.91
H -2.84 -0.30 -1.04

Frequencies (harmonic, cm-1): 28, 32, 48, 62, 103, 144, 152, 163, 222, 265, 277, 301, 342, 357, 378, 400, 416, 503, 525, 546, 557, 591, 645, 653, 663, 678, 732, 768, 801, 822, 828, 831, 850, 871, 940, 946, 953, 971, 1035, 1041, 1046, 1076, 1093, 1142, 1166, 1198, 1201, 1211, 1236, 1263, 1303, 1312, 1331, 1341, 1356, 1388, 1402, 1440, 1469, 1471, 1479, 1485, 1489, 1562, 1634, 1658, 1676, 1713, 1748, 3035, 3043, 3045, 3075, 3113, 3116, 3166, 3166, 3167, 3181, 3184, 3217, 3565, 3593, 3666
Zero-point energy: 156.8 kcal/mol
Entropy at 298.15 K (vibrations below 60 cm^-1 counted as 60): 513.0 J/(mol K)
Rotational constants (GHz): 1.191, 0.276, 0.250

**CS(=O)(=O)[C@@H]1C[C@@H]1/C=C/c1cccs1, C10H12O2S2**

26
CS(=O)(=O)[C@@H]1C[C@@H]1/C=C/c1cccs1 C10H12O2S2
C 2.03 0.97 -1.81
S 0.55 1.63 -2.52
O -0.05 2.50 -1.55
O 0.87 2.13 -3.82
C -0.47 0.22 -2.72
C -1.93 0.36 -2.39
C -1.07 -0.52 -1.54
C -0.76 -0.16 -0.14
C -0.49 -1.09 0.79
C -0.16 -0.83 2.18
C 0.10 -1.77 3.15
C 0.39 -1.20 4.41
C 0.34 0.17 4.39
S -0.06 0.76 2.84
H 2.71 1.81 -1.69
H 2.45 0.23 -2.49
H 1.79 0.52 -0.84
H -0.19 -0.36 -3.59
H -2.22 1.31 -1.96
H -2.64 -0.09 -3.07
H -1.16 -1.59 -1.72
H -0.75 0.89 0.11
H -0.50 -2.14 0.52
H 0.09 -2.83 2.94
H 0.62 -1.77 5.30
H 0.51 0.85 5.21

Frequencies (harmonic, cm-1): 26, 36, 56, 92, 107, 158, 201, 221, 240, 270, 288, 312, 352, 364, 434, 476, 508, 527, 563, 594, 626, 690, 700, 709, 764, 789, 824, 841, 861, 865, 878, 914, 926, 968, 978, 991, 1014, 1062, 1080, 1088, 1100, 1124, 1166, 1182, 1214, 1238, 1256, 1296, 1326, 1336, 1354, 1373, 1378, 1424, 1460, 1464, 1476, 1490, 1565, 1698, 3057, 3143, 3152, 3158, 3166, 3170, 3172, 3190, 3208, 3226, 3252, 3255
Zero-point energy: 126.5 kcal/mol
Entropy at 298.15 K (vibrations below 60 cm^-1 counted as 60): 494.2 J/(mol K)
Rotational constants (GHz): 1.293, 0.257, 0.239